Reaction enthalpies from bond strengths, calculated (isolated molecules, 298.15 K, bond dissociation enthalpies in kcal/mol, ±0.6 kcal/mol)

C=CCNC(=O)C(C=C)Cc1ccccc1 + C → CCc1ccccc1 + C=CCNC(=O)CC=C; broken C-C in C=CCNC(=O)C(C=C)Cc1ccccc1 63.2, C-H in C 104.7; formed C-C in CCc1ccccc1 77.5, C-H in C=CCNC(=O)CC=C 84.2; ΔH 167.9 - 161.7 = 6.2 kcal/mol